**Vibrations of C[Si](C)(C)/C=C\Br, C5H11BrSi (calculated, isolated molecules, harmonic)**

Harmonic vibrations (cm^-1): 47, 93, 141, 146, 153, 164, 171, 208, 218, 227, 385, 474, 562, 644, 668, 680, 704, 707, 720, 779, 791, 868, 869, 882, 956, 1159, 1287, 1288, 1296, 1316, 1456, 1462, 1462, 1467, 1472, 1479, 1601, 3027, 3030, 3030, 3106, 3109, 3110, 3111, 3112, 3126, 3127, 3206
Zero-point energy: 90.2 kcal/mol
Entropy at 298.15 K (vibrations below 60 cm^-1 counted as 60): 434.6 J/(mol K)
Rotational constants (GHz): 2.657, 0.722, 0.692